**Calculated tautomeric equilibria (gas phase, 298.15 K, ±1.5 kJ/mol)**

tautomer A    tautomer B    ΔH (A to B) (kJ/mol)  ΔG (A to B) (kJ/mol)
C#CCOC=C(C)O  C#CCOCC(C)=O  -31                   -33
C#CCOCC(=C)O  C#CCOCC(C)=O  -42                   -46